Heats of reaction, calculated (isolated molecules, 298.15 K, ±3 kJ/mol)

reaction	reaction enthalpy (kJ/mol)
CSCC=CCC(C)=O + hydrogen bromide, Br ⇌ CSCC(Br)CCC(C)=O	-68.7
CSCC=CCC(C)=O + hydrogen bromide, Br ⇌ CSCCC(Br)CC(C)=O	-73.1
CSCC=CCC1CC1 + hydrogen peroxide, OO ⇌ CS(=O)CC=CCC1CC1 + water, O	-216.9
CSCC=CCC1CC1 + chlorine, ClCl ⇌ CSC(Cl)C=CCC1CC1 + hydrogen chloride, Cl	-117.6
CSCC=CCC=O + hydrogen bromide, Br ⇌ CSCCC(Br)CC=O	-63.3
CSCC=CCC=O + chlorine, ClCl ⇌ O=CCC=CCSCCl + hydrogen chloride, Cl	-120.6
CSCC=CCCN + methane, C ⇌ CC=CCCN + dimethyl sulfide, CSC	16.1
CSCC=CCCN + hydrogen peroxide, OO ⇌ CS(=O)CC=CCCN + water, O	-216.9